Computed isomers (isolated molecules, 298.15 K)

**C7H11ClO2 (±1.9 kJ/mol)**

isomer	ΔH relative to the lowest isomer listed (kJ/mol)
C=CCC[C@@H](CCl)C(=O)O	0
C=CCCC(=O)C[C@@H](O)Cl	54
CCC(=O)/C=C/[C@@H](O)CCl	57
O=C(/C=C/CCO)CCCl	73
C=C(CCl)CO/C=C/CO	174

**C13H18N4O4 (±1.3 kJ/mol)**

isomer	ΔH relative to the lowest isomer listed (kJ/mol)
CNc1cc(CO[C@@H]2CC[C@@H](N(C=O)C(C)=O)O2)cnn1	0
CNc1cc(CO[C@@H]2CC[C@H](N(C=O)C(C)=O)O2)cnn1	9

**C7H7NO2 (±0.8 kJ/mol)**

isomer	ΔH relative to the lowest isomer listed (kJ/mol)
C#CC/C=N/C(=O)CC=O	0
C#CC/C=N\C(=O)CC=O	3